Enthalpies of isomers (calculated, isolated molecules, 298.15 K)

**C11H13NO3 (±1 kJ/mol)**

isomer: relative enthalpy (kJ/mol)
COC(=O)/C=N\Cc1ccc(OC)cc1: 8
COC(=O)/C=N/Cc1ccc(OC)cc1: 0

**C13H15NO2 (±1.1 kJ/mol)**

C=C[C@H](N/C=C/[C@H]1CO1)Oc1ccccc1: 15
C=C[C@H](N/C=C\[C@H]1CO1)Oc1ccccc1: 6
C=C[C@H](N/C=C/[C@@H]1CO1)Oc1ccccc1: 6
C=C[C@H](N/C=C\[C@@H]1CO1)Oc1ccccc1: 0

**C7H11P (±0.8 kJ/mol)**

C#C[C@H]1C[C@H]1P(C)C: 4
C#C[C@H]1C[C@@H]1P(C)C: 0

**C6H9NO3S (±0.9 kJ/mol)**

COC(=O)[C@]1(C(N)=O)C[C@H]1S: 8
COC(=O)[C@]1(C(N)=O)C[C@@H]1S: 0

**C3H6O2S2 (±0.7 kJ/mol)**

CS(=O)(=O)/C=C\S: 1
CS(=O)(=O)/C=C/S: 0

**C4H4BrNO2 (±1.5 kJ/mol)**

C#C[C@H](Br)C[N+](=O)[O-]: 217
C=C(Br)/C=C/[N+](=O)[O-]: 142
CC#CN(Br)C(=O)O: 0